Computed enthalpies of isomers of C7H11NO2S (gas phase, 298.15 K, machine-learned potential, ±0.9 kJ/mol)

isomer: ΔH relative to the lowest isomer listed (kJ/mol)
- C=C(/C=C\NC(C)=O)[S@](C)=O: 0.0
- C=C(/C=C/NC(C)=O)[S@](C)=O: 20.4